# Reaction energies (calculated, isolated molecules, 298.15 K, ±0.03 eV)

reaction: ΔH (eV)
SCCCCCC1CC1 + C ⇌ CCC1CC1 + CCCCS: 0.117
SCCCCCC1CC1 + [H][H] ⇌ CCCCCCCCS: -1.531
SCCCCCC1CC1 + C ⇌ CCCC1CC1 + CCCS: 0.114
SCCCCCC1CC1 + [H][H] ⇌ CC(C)CCCCCS: -1.613
O=Cc1ccncc1Br + CN ⇌ CN=Cc1ccncc1Br + O: -0.328
O=Cc1ccncc1Br + O[N+](=O)[O-] ⇌ O=Cc1cc([N+](=O)[O-])ncc1Br + O: -1.128
O=Cc1ccncc1Br + O[N+](=O)[O-] ⇌ O=Cc1ccnc([N+](=O)[O-])c1Br + O: -0.966
O=Cc1ccncc1Br + C ⇌ C=O + Cc1ccncc1Br: 0.307
CC(C)(S)CC(F)(F)F + C ⇌ CCC(C)(C)S + FC(F)F: 0.309
CC(C)(S)CC(F)(F)F + C ⇌ CC(C)(C)S + CC(F)(F)F: -0.078
CC(C)(S)CC(F)(F)F + ClCl ⇌ CC(S)(CCl)CC(F)(F)F + Cl: -1.231
CC(C)(S)CC(F)(F)F + ClCl ⇌ CC(C)(S)C(Cl)C(F)(F)F + Cl: -1.037